**Proton affinities of N#Cc1ccc(Br)cc1 (calculated, gas phase, 298.15 K, machine-learned potential, ±0.5 kcal/mol)**

| ion formed | atom | proton affinity (kcal/mol) |
| --- | --- | --- |
| [NH+]#Cc1ccc(Br)cc1 | N | 192.2 |